## Reaction energies (calculated, gas phase, 298.15 K, ±0.7 kcal/mol)

reaction,ΔH (kcal/mol)
COC(=O)CCCCC[N+](=O)[O-] + 3 [H][H] ⇌ COC(=O)CCCCCN + 2 O,-101.4
CCc1ccc(C=O)o1 + O[N+](=O)[O-] ⇌ CCc1cc([N+](=O)[O-])c(C=O)o1 + O,-24.1
NC(=O)C1CCCCO1 + ClCl ⇌ NC(=O)C1(Cl)CCCCO1 + Cl,-31.8
CCCC=CS(C)(=O)=O + Cl ⇌ CCCC(Cl)CS(C)(=O)=O,-15.9
C=C(C)C(=S)Cc1ccc(N)cc1 + [H][H] ⇌ CC(C)C(=S)Cc1ccc(N)cc1,-27.1
CC(=O)NC1CCCCC1Br + C ⇌ CC + O=CNC1CCCCC1Br,9.1
CSC1COC(=O)C1B(O)O + OO ⇌ CS(=O)C1COC(=O)C1B(O)O + O,-53.8
C#CCS(=O)(=O)NCC(=O)OC + ClCl ⇌ C#CC(Cl)S(=O)(=O)NCC(=O)OC + Cl,-21.6
CCC(Br)[N+](=O)[O-] + ClCl ⇌ O=[N+]([O-])C(Br)CCCl + Cl,-27.1
N=C(C[SiH3])OCCl + C ⇌ CC(=N)OCCl + C[SiH3],0.6
CN(C)c1nc(C(F)(F)F)c[nH]1 + ClCl ⇌ CN(C)c1nc(C(F)(F)F)c(Cl)[nH]1 + Cl,-23.1